Calculated positions (Å), relaxed molecules. Atoms in no particular order

C1: at (1.720, -0.346, 3.935)
H2: at (-1.044, 1.736, -1.269)
H3: at (0.511, 1.301, -1.988)
C4: at (-0.293, 0.949, -1.340)
C5: at (1.219, 0.028, 2.572)
H6: at (-2.516, -0.860, -4.195)
H7: at (2.113, -0.150, -0.684)
H8: at (-2.525, -1.542, -1.569)
H9: at (-0.641, 0.620, -4.594)
C10: at (1.994, -0.246, 1.450)
C11: at (-0.036, 0.608, 2.435)
H12: at (-2.590, 1.431, -3.402)
Si13: at (-1.728, 0.267, -3.665)
F14: at (3.054, -0.335, 4.001)
H15: at (-1.721, -1.023, -0.248)
C16: at (1.508, 0.063, 0.187)
N17: at (0.806, -2.148, -2.499)
F18: at (1.265, 0.485, 4.880)
H19: at (-1.490, 1.371, 1.057)
C20: at (0.036, -1.315, -2.263)
F21: at (1.324, -1.580, 4.282)
H22: at (2.972, -0.691, 1.564)
C23: at (-0.515, 0.914, 1.167)
N24: at (-2.072, -0.737, -1.156)
C25: at (-0.971, -0.272, -2.001)
H26: at (-0.628, 0.829, 3.311)
C27: at (0.249, 0.645, 0.031)

Bonds of each atom but hydrogen, with their lengths:
C1: C5 1.500, F14 1.336, F18 1.338, F21 1.342
C4: H2 1.090, H3 1.091, C25 1.545, C27 1.505
C5: C1 1.500, C10 1.391, C11 1.389
C10: C5 1.391, C16 1.388, H22 1.081
C11: C5 1.389, C23 1.390, H26 1.080
Si13: H6 1.474, H9 1.473, H12 1.472, C25 1.906
F14: C1 1.336
C16: H7 1.082, C10 1.388, C27 1.396
N17: C20 1.159
F18: C1 1.338
C20: N17 1.159, C25 1.473
F21: C1 1.342
C23: C11 1.390, H19 1.082, C27 1.395
N24: H8 1.012, H15 1.015, C25 1.464
C25: C4 1.545, Si13 1.906, C20 1.473, N24 1.464
C27: C4 1.505, C16 1.396, C23 1.395

Triple bond: N17#C20
Aromatic bonds: C5:C10, C5:C11, C10:C16, C11:C23, C16:C27, C23:C27

SMILES: N#C[C@](N)([SiH3])Cc1ccc(C(F)(F)F)cc1

Atoms in the order of the SMILES: N17, C20, C25, N24, Si13, C4, C27, C23, C11, C5, C1, F18, F14, F21, C10, C16

C1: at (0.296, 0.687, 1.058)
H2: at (-0.035, 0.032, 3.083)
O3: at (-0.635, 0.921, -1.138)
H4: at (0.173, -1.306, 1.954)
H5: at (2.240, 1.463, 0.462)
H6: at (-1.344, -0.403, 1.981)
H7: at (2.306, -0.185, 1.097)
C8: at (-0.261, -0.314, 2.075)
H9: at (0.249, -2.867, -1.902)
H10: at (-1.409, 2.020, 1.178)
H11: at (1.185, -1.613, -0.137)
H12: at (0.052, 2.784, 0.570)
C13: at (-1.265, -1.414, -2.628)
C14: at (-0.033, 0.205, -0.352)
H15: at (2.060, 1.170, 2.193)
O16: at (-0.844, -0.439, -3.560)
C17: at (-0.147, -1.873, -1.727)
H18: at (-2.091, -1.037, -2.019)
C19: at (-0.326, 2.058, 1.286)
H20: at (-0.087, 2.401, 2.293)
H21: at (-0.673, 0.347, -3.028)
H22: at (-1.630, -2.257, -3.210)
C23: at (0.401, -1.162, -0.730)
C24: at (1.819, 0.783, 1.202)

Bonds of each atom but hydrogen, with their lengths:
C1: C8 1.532, C14 1.526, C19 1.523, C24 1.533
O3: C14 1.222
C8: C1 1.532, H2 1.089, H4 1.090, H6 1.091
C13: O16 1.413, C17 1.507, H18 1.093, H22 1.087
C14: C1 1.526, O3 1.222, C23 1.483
O16: C13 1.413, H21 0.964
C17: H9 1.084, C13 1.507, C23 1.342
C19: C1 1.523, H10 1.089, H12 1.087, H20 1.090
C23: H11 1.082, C14 1.483, C17 1.342
C24: C1 1.533, H5 1.090, H7 1.089, H15 1.091

Double bonds: O3=C14, C17=C23

C23=C17 Z: C14 and C13 on the same side

SMILES: CC(C)(C)C(=O)/C=C\CO

Atoms in the order of the SMILES: C8, C1, C24, C19, C14, O3, C23, C17, C13, O16